# Bond strengths (computed, gas phase, 298.15 K, from a machine-learned potential, ±1.9 kJ/mol)

## NC(=O)CCCCS

bond  radicals formed         bond dissociation enthalpy (kJ/mol)
C-N   [NH2] + O=[C]CCCCS      415.1
C-C   N[C]=O + [CH2]CCCS      368.4
C-C   [CH2]C(N)=O + [CH2]CCS  363.5
C-C   [CH2]CC(N)=O + [CH2]CS  373.4
C-C   [CH2]CCC(N)=O + [CH2]S  352.0
C-S   [CH2]CCCC(N)=O + [SH]   315.8
N-H   [NH]C(=O)CCCCS + [H]    471.1
C-H   NC(=O)[CH]CCCS + [H]    389.3
C-H   NC(=O)C[CH]CCS + [H]    412.7
C-H   NC(=O)CC[CH]CS + [H]    408.3
C-H   NC(=O)CCC[CH]S + [H]    393.9
S-H   NC(=O)CCCC[S] + [H]     366.4

## NCCCCCBr

bond  radicals formed      bond dissociation enthalpy (kJ/mol)
C-N   [NH2] + [CH2]CCCCBr  356.8
C-C   [CH2]N + [CH2]CCCBr  341.3
C-C   [CH2]CN + [CH2]CCBr  373.5
C-C   [CH2]CCN + [CH2]CBr  363.8
C-C   [CH2]CCCN + [CH2]Br  375.9
C-Br  [CH2]CCCCN + [Br]    298.7
N-H   [NH]CCCCCBr + [H]    414.2
C-H   N[CH]CCCCBr + [H]    384.1
C-H   NC[CH]CCCBr + [H]    415.9
C-H   NCC[CH]CCBr + [H]    412.8
C-H   NCCC[CH]CBr + [H]    402.0
C-H   NCCCC[CH]Br + [H]    412.3

## NCCCCCC(F)(F)F

bond  radicals formed            bond dissociation enthalpy (kJ/mol)
C-N   [NH2] + [CH2]CCCCC(F)(F)F  356.6
C-C   [CH2]N + [CH2]CCCC(F)(F)F  341.8
C-C   [CH2]CN + [CH2]CCC(F)(F)F  373.6
C-C   [CH2]CCN + [CH2]CC(F)(F)F  375.8
C-C   [CH2]CCCN + [CH2]C(F)(F)F  389.4
C-C   [CH2]CCCCN + F[C](F)F      426.0
C-F   NCCCCC[C](F)F + [F]        534.4
N-H   [NH]CCCCCC(F)(F)F + [H]    416.7
C-H   N[CH]CCCCC(F)(F)F + [H]    384.0
C-H   NC[CH]CCCC(F)(F)F + [H]    414.3
C-H   NCC[CH]CCC(F)(F)F + [H]    415.0
C-H   NCCC[CH]CC(F)(F)F + [H]    416.2
C-H   NCCCC[CH]C(F)(F)F + [H]    426.9